# Computed reaction enthalpies from bond strengths (isolated molecules, 298.15 K, bond dissociation enthalpies in kJ/mol, machine-learned potential, ±3 kJ/mol)

CC(=O)OCOC(=O)c1cccc(C(N)=O)c1 + C -> CC(=O)OCOC(C)=O + NC(=O)c1ccccc1; broken C-C in CC(=O)OCOC(=O)c1cccc(C(N)=O)c1 454.1, C-H in C 438.0; formed C-C in CC(=O)OCOC(C)=O 396.1, C-H in NC(=O)c1ccccc1 472.2; ΔH 892.1 - 868.3 = 23.8 kJ/mol

CC(=O)OCOC(=O)c1cccc(C=O)c1 + Cl -> CC(=O)Cl + O=Cc1cccc(C(=O)OCO)c1; broken C-O in CC(=O)OCOC(=O)c1cccc(C=O)c1 405.2, Cl-H in Cl 431.1; formed C-Cl in CC(=O)Cl 352.4, O-H in O=Cc1cccc(C(=O)OCO)c1 450.3; ΔH 836.3 - 802.7 = 33.6 kJ/mol